A distorted molecule: computed positions (Å) and forces (eV/Å, ±0.009); atoms in the order of the SMILES, hydrogens last

O=C(CC(=O)B(O)O)B(O)O

Energy above the relaxed shape: 0.223 eV

atom x y z Fx Fy Fz
O1 0.953 -1.386 -0.217 0.333 0.030 0.145
C2 -0.198 -0.970 -0.236 0.141 0.989 -0.996
C3 -0.535 0.402 -0.864 2.740 -1.176 0.646
C4 0.090 1.544 -0.068 0.014 -0.086 -0.083
O5 -0.642 2.381 0.426 -0.087 0.146 0.108
B6 1.694 1.744 0.085 0.045 1.449 0.531
O7 2.076 2.976 0.580 0.448 -1.456 -0.607
O8 2.628 0.854 -0.254 -0.019 -0.837 -0.113
B9 -1.309 -1.944 0.313 -1.525 -0.186 0.591
O10 -2.633 -1.586 0.253 1.669 0.803 -0.631
O11 -0.915 -3.100 0.871 -2.005 0.032 0.054
H12 -1.554 0.503 -0.889 -2.458 0.467 -0.274
H13 -0.070 0.398 -1.855 -0.181 0.011 0.018
H14 1.318 3.512 0.769 -0.682 0.359 0.157
H15 2.259 -0.038 -0.420 0.167 0.531 0.032
H16 -3.233 -2.203 0.625 -0.627 -0.866 0.483
H17 0.007 -3.198 0.862 2.027 -0.211 -0.059